# Reaction energies (calculated, gas phase, 298.15 K, from a machine-learned potential, ±0.8 kcal/mol)

reaction,type,reaction enthalpy (kcal/mol)
CN(C)c1ccc2cc(C(F)(F)F)oc2c1 + ClCl (chlorine) = CN(C)c1cc2oc(C(F)(F)F)cc2cc1Cl + Cl (hydrogen chloride),chlorination of the aromatic ring,-26.4
CN(C)c1ccc2cc(C(F)(F)F)oc2c1 + ClCl (chlorine) = CN(CCl)c1ccc2cc(C(F)(F)F)oc2c1 + Cl (hydrogen chloride),chlorination of a saturated carbon,-32.7
CN(C)c1ccc2cc(C(F)(F)F)oc2c1 + ClCl (chlorine) = CN(C)c1cc(Cl)c2cc(C(F)(F)F)oc2c1 + Cl (hydrogen chloride),chlorination of the aromatic ring,-29.5
CN(C)c1ccc2cc(C(F)(F)F)oc2c1 + O[N+](=O)[O-] (nitric acid) = CN(C)c1cc([N+](=O)[O-])c2cc(C(F)(F)F)oc2c1 + O (water),nitration of the aromatic ring with nitric acid,-30.3
CN(C)c1nc(CN)c[nH]1 + O[N+](=O)[O-] (nitric acid) = CN(C)c1nc(CN)c([N+](=O)[O-])[nH]1 + O (water),nitration of the aromatic ring with nitric acid,-32.0
CN(C)c1nc(CN)c[nH]1 + ClCl (chlorine) = CN(C)c1nc(C(N)Cl)c[nH]1 + Cl (hydrogen chloride),chlorination of a saturated carbon,-34.9
CN(C)c1nc(CN)c[nH]1 + C (methane) = CN (methylamine) + Cc1c[nH]c(N(C)C)n1,exchange of groups with methane,4.7
CN(C)c1nc(CN)c[nH]1 + ClCl (chlorine) = CN(C)c1nc(CN)c(Cl)[nH]1 + Cl (hydrogen chloride),chlorination of the aromatic ring,-26.8
CC#CC1NC(=O)C1Cl + O (water) = CC#CC1NC(=O)C1O + Cl (hydrogen chloride),exchange of chlorine for hydroxyl,2.9
CC#CC1NC(=O)C1Cl + [H][H] (hydrogen) = CC=CC1NC(=O)C1Cl,hydrogenation of the C#C bond to C=C,-41.4
CC#CC1NC(=O)C1Cl + ClCl (chlorine) = CC#CC1NC(=O)C1(Cl)Cl + Cl (hydrogen chloride),chlorination of a saturated carbon,-25.0
CC#CC1NC(=O)C1Cl + ClCl (chlorine) = O=C1NC(C#CCCl)C1Cl + Cl (hydrogen chloride),chlorination of a saturated carbon,-23.1
CS(=O)(=O)CC(=O)Nc1cccc(C2CC2)c1 + O[N+](=O)[O-] (nitric acid) = CS(=O)(=O)CC(=O)Nc1cc(C2CC2)cc([N+](=O)[O-])c1 + O (water),nitration of the aromatic ring with nitric acid,-30.2
CS(=O)(=O)CC(=O)Nc1cccc(C2CC2)c1 + O[N+](=O)[O-] (nitric acid) = CS(=O)(=O)CC(=O)Nc1cccc(C2CC2)c1[N+](=O)[O-] + O (water),nitration of the aromatic ring with nitric acid,-25.0
CS(=O)(=O)CC(=O)Nc1cccc(C2CC2)c1 + C (methane) = CC(=O)Nc1cccc(C2CC2)c1 + CS(C)(=O)=O (dimethyl sulfone),exchange of groups with methane,3.2
CS(=O)(=O)CC(=O)Nc1cccc(C2CC2)c1 + ClCl (chlorine) = CS(=O)(=O)CC(=O)Nc1cccc(C2CC2)c1Cl + Cl (hydrogen chloride),chlorination of the aromatic ring,-28.4